Conformers of N#CC/C=C/C=C/C=C/c1ccccc1 (computed, isolated molecules, atoms numbered as in the SMILES, hydrogens last, machine-learned potential, ±0.004 eV)

{"conformer": "1", "shape": "C2-C3-C4-C5 0°; C4-C5-C6-C7 -180°; C6-C7-C8-C9 179°; C8-C9-C10-C11 -3°", "relative_energy_ev": 0.000}
{"conformer": "2", "shape": "C2-C3-C4-C5 122°; C4-C5-C6-C7 180°; C6-C7-C8-C9 179°; C8-C9-C10-C11 -3°", "relative_energy_ev": 0.033}
{"conformer": "3", "shape": "C2-C3-C4-C5 123°; C4-C5-C6-C7 -179°; C6-C7-C8-C9 -179°; C8-C9-C10-C11 6°", "relative_energy_ev": 0.033}
{"conformer": "4", "shape": "C2-C3-C4-C5 0°; C4-C5-C6-C7 29°; C6-C7-C8-C9 -180°; C8-C9-C10-C11 3°", "relative_energy_ev": 0.138}
{"conformer": "5", "shape": "C2-C3-C4-C5 0°; C4-C5-C6-C7 180°; C6-C7-C8-C9 -27°; C8-C9-C10-C11 166°", "relative_energy_ev": 0.143}